**Geometry, computed (gas phase, Å, at the energy minimum)**

18
C3H9O5P
H 0.70 -1.78 0.85
H -0.82 -0.01 -1.73
H 2.34 -1.69 0.20
C 0.88 -0.59 -0.93
O -0.47 -0.81 -1.33
H 2.04 0.88 0.13
C 1.02 0.75 -0.22
H 0.76 1.57 -0.89
O 0.19 0.81 0.94
O -1.68 1.75 -0.49
H 1.52 -0.54 -1.82
O -1.82 1.73 2.09
P -1.37 1.03 0.75
C 1.29 -1.76 -0.07
H -1.74 -0.95 0.23
H -1.95 2.67 1.96
O -2.04 -0.37 0.95
H 1.13 -2.69 -0.61

Structure: C[C@@H](O)COP(=O)(O)O

38
C14H21NO2
H -0.34 0.68 2.84
H 4.97 -0.58 0.09
C -0.12 0.67 0.05
H 1.29 1.15 2.37
H -1.23 1.58 -2.77
N 1.48 -2.25 0.05
C 1.64 -1.03 0.57
C -2.54 0.30 0.86
C -1.48 1.29 0.38
C 2.55 -2.87 -0.46
H -0.35 -1.15 1.17
C 3.99 -1.05 0.08
C 0.88 0.24 -2.29
H 0.62 -0.08 -3.30
H 1.02 -0.41 3.15
C -1.51 0.98 -1.90
H 0.60 1.49 -0.00
H 2.99 0.58 1.04
C 0.60 0.30 2.44
H 4.65 -2.86 -0.91
H -0.64 -0.92 -1.32
H -2.37 0.37 -2.16
H -2.25 -0.09 1.83
O -1.86 1.90 -0.86
H -1.40 2.11 1.10
H -3.81 1.81 -0.72
C -3.92 0.94 0.99
H 2.38 -3.85 -0.88
C 2.89 -0.40 0.61
H -2.60 -0.55 0.17
C 0.39 -0.35 1.07
C 3.82 -2.31 -0.48
H 1.71 -0.38 -1.95
H -4.60 0.23 1.45
O -4.49 1.29 -0.26
H -3.85 1.81 1.64
H 1.22 1.27 -2.34
C -0.34 0.13 -1.38

Structure: C[C@@H]1CO[C@@H](CCO)[C@H]1[C@H](C)c1ccccn1

38
C14H21NO2
H -1.12 -0.67 2.51
H 1.29 0.34 2.44
H -0.76 -1.25 0.07
H 0.30 -0.67 -2.05
H 2.67 -1.54 3.27
H -2.64 -0.90 1.64
H 0.56 1.75 -1.27
H 2.54 -3.12 2.51
C 1.06 0.92 -0.77
C 1.45 -1.57 1.50
H 0.02 1.53 0.96
C 2.38 1.36 -0.17
H -2.06 0.73 1.98
N -2.12 1.69 -0.59
C 0.30 0.58 0.52
H 1.87 -1.01 -1.33
C 1.39 -0.05 1.42
C -0.99 -0.23 0.38
C -2.52 -0.43 -1.63
H 1.49 -2.01 0.51
H 0.54 -1.93 1.99
H 2.31 2.38 0.23
C -3.61 1.52 -2.46
H -3.88 -0.44 -3.29
H 3.87 -1.01 1.27
C -2.96 2.24 -1.47
C -1.75 -0.28 1.71
C -3.39 0.15 -2.54
C 1.25 -0.23 -1.76
O 3.87 -1.90 1.62
H -2.32 -1.49 -1.66
H -3.10 3.31 -1.38
O 2.64 0.44 0.89
C 2.65 -2.06 2.30
C -1.91 0.37 -0.66
H 1.74 0.13 -2.66
H 3.22 1.31 -0.86
H -4.28 2.03 -3.15

Structure: C[C@@H]1CO[C@H](CCO)[C@@H]1[C@@H](C)c1ccccn1